Calculated positions (Å), relaxed molecules. Atoms in the order of the SMILES, hydrogens last

**CC(=O)N[C@H](C(=O)O)S(C)(=O)=O**

{"atoms": ["C", "C", "O", "N", "C", "C", "O", "O", "S", "C", "O", "O", "H", "H", "H", "H", "H", "H", "H", "H", "H"],
 "positions": [[-1.75, -2.45, -0.91], [-1.34, -1.03, -0.67], [-2.11, -0.16, -0.29], [-0.02, -0.75, -0.9], [0.51, 0.49, -0.46], [1.89, 0.69, -1.05], [2.61, -0.22, -1.37], [2.2, 1.98, -1.18], [0.69, 0.54, 1.39], [-0.6, 1.63, 1.9], [0.4, -0.78, 1.86], [1.95, 1.15, 1.69], [-2.79, -2.48, -1.2], [-1.13, -2.93, -1.67], [-1.63, -3.0, 0.03], [0.64, -1.5, -1.02], [-0.15, 1.32, -0.72], [3.11, 2.03, -1.48], [-0.4, 2.61, 1.49], [-1.54, 1.22, 1.55], [-0.54, 1.65, 2.99]]}

Double bonds: C2=O3, C6=O7, S9=O11, S9=O12

Angles: C1–C2–O3 124°, C1–C2–N4 116°, O3–C2–N4 121°, C2–N4–C5 119°, N4–C5–C6 110°, N4–C5–S9 112°, C6–C5–S9 107°, C5–C6–O7 123°, C5–C6–O8 112°, O7–C6–O8 125°, C5–S9–C10 104°, C5–S9–O11 106°, C5–S9–O12 108°, C10–S9–O11 109°, C10–S9–O12 109°, O11–S9–O12 120°

**C=C(/C=C/CF)CF**

{"atoms": ["C", "C", "C", "C", "C", "F", "C", "F", "H", "H", "H", "H", "H", "H", "H", "H"],
 "positions": [[1.46, 1.86, -0.58], [0.55, 1.07, 0.01], [0.3, -0.28, -0.49], [-0.61, -1.13, -0.01], [-0.85, -2.47, -0.6], [-0.68, -3.45, 0.37], [-0.23, 1.52, 1.2], [0.11, 2.81, 1.57], [2.02, 1.51, -1.43], [1.65, 2.86, -0.21], [0.91, -0.59, -1.33], [-1.24, -0.86, 0.84], [-0.15, -2.68, -1.4], [-1.87, -2.57, -0.97], [-1.3, 1.52, 0.98], [-0.05, 0.87, 2.05]]}

Double bonds: C1=C2, C3=C4

Angles: C1–C2–C3 121°, C1–C2–C7 122°, C3–C2–C7 118°, C2–C3–C4 126°, C3–C4–C5 123°, C4–C5–F6 110°, C2–C7–F8 111°